Computed conformers (isolated molecules, atoms numbered as in the SMILES, hydrogens last, from a machine-learned potential, ±0.4 kJ/mol)

**COC[C@H](CC=O)[S@](C)=O**

conformer: shape, ΔE (kJ/mol)
- 1: C1-O2-C3-C4 179°; O2-C3-C4-C5 -178°; C3-C4-C5-C6 77°; C4-C5-C6-O7 2°; C3-C4-S8-C9 -90°, 0.0
- 2: C1-O2-C3-C4 -174°; O2-C3-C4-C5 -177°; C3-C4-C5-C6 171°; C4-C5-C6-O7 -34°; C3-C4-S8-C9 -113°, 0.4
- 3: C1-O2-C3-C4 179°; O2-C3-C4-C5 -64°; C3-C4-C5-C6 168°; C4-C5-C6-O7 -19°; C3-C4-S8-C9 -127°, 4.0
- 4: C1-O2-C3-C4 180°; O2-C3-C4-C5 49°; C3-C4-C5-C6 70°; C4-C5-C6-O7 4°; C3-C4-S8-C9 -80°, 4.4
- 5: C1-O2-C3-C4 180°; O2-C3-C4-C5 -175°; C3-C4-C5-C6 76°; C4-C5-C6-O7 -110°; C3-C4-S8-C9 -90°, 5.3

**O[C@H](Br)Cc1ccc(C(F)(F)F)cc1**

- 1: H15-O1-C2-Br3 71°; O1-C2-C4-C5 54°; C2-C4-C5-C6 -85°; C7-C8-C9-F10 -148°, 0.0
- 2: H15-O1-C2-Br3 -66°; O1-C2-C4-C5 -67°; C2-C4-C5-C6 -95°; C7-C8-C9-F10 -156°, 1.6
- 3: H15-O1-C2-Br3 -59°; O1-C2-C4-C5 -173°; C2-C4-C5-C6 79°; C7-C8-C9-F10 -31°, 1.9
- 4: H15-O1-C2-Br3 -175°; O1-C2-C4-C5 -63°; C2-C4-C5-C6 -83°; C7-C8-C9-F10 -152°, 16.0